# Bond dissociation enthalpy by substituent, calculated (gas phase, 298.15 K, from a machine-learned potential, ±0.02 eV)

substituent: molecule; product; bond dissociation enthalpy (eV)
H: C#CCCCN; C#CCC[CH2] + [NH2]; 3.727
4-nitrophenyl: C#CCC(CN)c1ccc([N+](=O)[O-])cc1; C#CCC([CH2])c1ccc([N+](=O)[O-])cc1 + [NH2]; 3.745
4-(trifluoromethyl)phenyl: C#CCC(CN)c1ccc(C(F)(F)F)cc1; C#CCC([CH2])c1ccc(C(F)(F)F)cc1 + [NH2]; 3.750
4-fluorophenyl: C#CCC(CN)c1ccc(F)cc1; C#CCC([CH2])c1ccc(F)cc1 + [NH2]; 3.754
amino: C#CCC(N)CN; C#CCC([CH2])N + [NH2]; 3.778
fluoro: C#CCC(F)CN; C#CCC([CH2])F + [NH2]; 3.793

2-furyl: CC(=O)NC(=O)Cc1ccco1; CC(=O)NC(=O)[CH]c1ccco1 + [H]; 3.488
propynyl: CC#CCC(=O)NC(C)=O; CC#C[CH]C(=O)NC(C)=O + [H]; 3.675
formyl: CC(=O)NC(=O)CC=O; CC(=O)NC(=O)[CH]C=O + [H]; 3.922
chloro: CC(=O)NC(=O)CCl; CC(=O)NC(=O)[CH]Cl + [H]; 3.995
benzyl: CC(=O)NC(=O)CCc1ccccc1; CC(=O)NC(=O)[CH]Cc1ccccc1 + [H]; 4.072
H: CC(=O)NC(C)=O; [CH2]C(=O)NC(C)=O + [H]; 4.263

carboxy: [N-]=[N+]=CCC(=O)CC(=O)O; [N-]=[N+]=C[CH]C(=O)CC(=O)O + [H]; 3.119
acetyl: CC(=O)CC(=O)CC=[N+]=[N-]; CC(=O)CC(=O)[CH]C=[N+]=[N-] + [H]; 3.144
vinyl: C=CCC(=O)CC=[N+]=[N-]; C=CCC(=O)[CH]C=[N+]=[N-] + [H]; 3.179
H: CC(=O)CC=[N+]=[N-]; CC(=O)[CH]C=[N+]=[N-] + [H]; 3.182
dimethylamino: CN(C)CC(=O)CC=[N+]=[N-]; CN(C)CC(=O)[CH]C=[N+]=[N-] + [H]; 3.183
isopropyl: CC(C)CC(=O)CC=[N+]=[N-]; CC(C)CC(=O)[CH]C=[N+]=[N-] + [H]; 3.183
methyl: CCC(=O)CC=[N+]=[N-]; CCC(=O)[CH]C=[N+]=[N-] + [H]; 3.210
methoxycarbonyl: COC(=O)CC(=O)CC=[N+]=[N-]; COC(=O)CC(=O)[CH]C=[N+]=[N-] + [H]; 3.212